# Tautomers, calculated (isolated molecules, 298.15 K, from a machine-learned potential, ±0.02 eV)

tautomer A	tautomer B	ΔH (A to B) (eV)	ΔG (A to B) (eV)	B at equilibrium (%)
CP(C)CC(=O)C(=O)C=[N+]([O-])O	CP(C)CC(=O)C(=O)C[N+](=O)[O-]	-0.476	-0.481	>99
CP(C)C=C(O)C(=O)C[N+](=O)[O-]	CP(C)CC(=O)C(=O)C[N+](=O)[O-]	-0.195	-0.187	>99
CP(C)C=C(O)C(O)=C[N+](=O)[O-]	CP(C)CC(=O)C(=O)C[N+](=O)[O-]	-0.169	-0.196	>99
CP(C)CC(=O)C(O)=C=[N+]([O-])O	CP(C)CC(=O)C(=O)C[N+](=O)[O-]	-1.668	-1.665	>99